Calculated enthalpies of homolysis of CC(C)(C)C1C=C1c1cccs1 (isolated molecules, 298.15 K, from a machine-learned potential, ±0.5 kcal/mol):

{"bond": "C-C", "radicals_formed": "[CH3] (methyl radical) + C[C](C)C1C=C1c1cccs1", "enthalpy_of_homolysis_kcal_per_mol": 84.8}
{"bond": "C-C", "radicals_formed": "C[C](C)C (tert-butyl radical) + [CH]1C=C1c1cccs1", "enthalpy_of_homolysis_kcal_per_mol": 87.2}
{"bond": "C-C", "radicals_formed": "CC(C)(C)C1[C]=C1 + [c]1cccs1", "enthalpy_of_homolysis_kcal_per_mol": 122.7}
{"bond": "C-H", "radicals_formed": "[CH2]C(C)(C)C1C=C1c1cccs1 + [H] (hydrogen atom)", "enthalpy_of_homolysis_kcal_per_mol": 102.2}
{"bond": "C-H", "radicals_formed": "CC(C)(C)[C]1C=C1c1cccs1 + [H] (hydrogen atom)", "enthalpy_of_homolysis_kcal_per_mol": 97.8}
{"bond": "C-H", "radicals_formed": "CC(C)(C)C1[C]=C1c1cccs1 + [H] (hydrogen atom)", "enthalpy_of_homolysis_kcal_per_mol": 108.8}
{"bond": "C-H", "radicals_formed": "CC(C)(C)C1C=C1c1[c]ccs1 + [H] (hydrogen atom)", "enthalpy_of_homolysis_kcal_per_mol": 116.2}
{"bond": "C-H", "radicals_formed": "CC(C)(C)C1C=C1c1c[c]cs1 + [H] (hydrogen atom)", "enthalpy_of_homolysis_kcal_per_mol": 115.6}
{"bond": "C-H", "radicals_formed": "CC(C)(C)C1C=C1c1cc[c]s1 + [H] (hydrogen atom)", "enthalpy_of_homolysis_kcal_per_mol": 117.2}